Conformers (computed, isolated molecules, atoms numbered as in the SMILES, hydrogens last, machine-learned potential, ±0.4 kJ/mol)

CC(C)(C)[C@@]12NCS[C@@H]1CCC[C@H](NC(=O)c1csnn1)O2:

| conformer | shape | ΔE (kJ/mol) |
| --- | --- | --- |
| 1 | C1-C2-C5-N6 -38°; C12-C13-N14-C15 119°; C13-N14-C15-O16 -2°; N14-C15-C17-C18 -179° | 0.0 |
| 2 | C1-C2-C5-N6 68°; C12-C13-N14-C15 126°; C13-N14-C15-O16 -4°; N14-C15-C17-C18 179° | 1.1 |
| 3 | C1-C2-C5-N6 74°; C12-C13-N14-C15 80°; C13-N14-C15-O16 -2°; N14-C15-C17-C18 178° | 11.0 |
| 4 | C1-C2-C5-N6 65°; C12-C13-N14-C15 -53°; C13-N14-C15-O16 12°; N14-C15-C17-C18 -178° | 14.9 |
| 5 | C1-C2-C5-N6 59°; C12-C13-N14-C15 85°; C13-N14-C15-O16 0°; N14-C15-C17-C18 179° | 15.2 |

CC(C)(C)[C@@]12NCS[C@H]1CCC[C@H](NC(=O)c1csnn1)O2:

| conformer | shape | ΔE (kJ/mol) |
| --- | --- | --- |
| 1 | C1-C2-C5-N6 55°; C12-C13-N14-C15 68°; C13-N14-C15-O16 -5°; N14-C15-C17-C18 -178°; hydrogen bond N14-H···N6 2.11 Å | 0.0 |
| 2 | C1-C2-C5-N6 71°; C12-C13-N14-C15 144°; C13-N14-C15-O16 -8°; N14-C15-C17-C18 178° | 4.5 |
| 3 | C1-C2-C5-N6 75°; C12-C13-N14-C15 81°; C13-N14-C15-O16 -3°; N14-C15-C17-C18 179° | 6.6 |
| 4 | C1-C2-C5-N6 51°; C12-C13-N14-C15 143°; C13-N14-C15-O16 -16°; N14-C15-C17-C18 176° | 12.5 |
| 5 | C1-C2-C5-N6 42°; C12-C13-N14-C15 59°; C13-N14-C15-O16 -12°; N14-C15-C17-C18 176° | 14.2 |